Conformers (computed, isolated molecules, atoms numbered as in the SMILES, hydrogens last, ±0.004 eV)

**CCc1nnccc1[C@H](C)c1ccc2nn[nH]c2n1**

conformer: shape | relative energy (eV)
1: C1-C2-C3-N4 -89°; C7-C8-C9-C10 19°; C8-C9-C11-C12 48° | 0.000
2: C1-C2-C3-N4 93°; C7-C8-C9-C10 83°; C8-C9-C11-C12 -80° | 0.003
3: C1-C2-C3-N4 -100°; C7-C8-C9-C10 61°; C8-C9-C11-C12 -90° | 0.012
4: C1-C2-C3-N4 -92°; C7-C8-C9-C10 30°; C8-C9-C11-C12 -128° | 0.016
5: C1-C2-C3-N4 -75°; C7-C8-C9-C10 -106°; C8-C9-C11-C12 -61° | 0.020

**CCc1nncn1C(=O)O**

1: C1-C2-C3-N4 0°; C6-N7-C8-O9 -180°; N7-C8-O10-H17 180° | 0.000
2: C1-C2-C3-N4 -103°; C6-N7-C8-O9 -178°; N7-C8-O10-H17 -180° | 0.002
3: C1-C2-C3-N4 0°; C6-N7-C8-O9 0°; N7-C8-O10-H17 180° | 0.038
4: C1-C2-C3-N4 -101°; C6-N7-C8-O9 3°; N7-C8-O10-H17 180° | 0.049

17
CCc1nncn1C(=O)O conformer 1, 0.000 eV
C -1.585 1.600 -1.459
C -1.159 0.758 -0.267
C 0.187 0.155 -0.473
N 0.936 0.312 -1.522
N 2.116 -0.411 -1.334
C 2.037 -0.980 -0.177
N 0.838 -0.670 0.437
C 0.385 -1.091 1.683
O -0.668 -0.788 2.165
O 1.299 -1.883 2.261
H -0.883 2.412 -1.635
H -2.571 2.023 -1.275
H -1.626 1.001 -2.365
H -1.875 -0.042 -0.077
H -1.139 1.353 0.646
H 2.777 -1.611 0.278
H 0.930 -2.139 3.115

17
CCc1nncn1C(=O)O conformer 2, 0.002 eV
C 0.659 1.076 1.866
C -0.195 -0.166 1.616
C -0.908 -0.113 0.312
N -2.169 0.164 0.168
N -2.470 0.160 -1.195
C -1.379 -0.120 -1.828
N -0.335 -0.306 -0.941
C 0.975 -0.667 -1.240
O 1.838 -0.846 -0.429
O 1.128 -0.785 -2.566
H 1.122 1.017 2.849
H 1.452 1.161 1.126
H 0.045 1.975 1.829
H 0.424 -1.059 1.660
H -0.973 -0.247 2.372
H -1.261 -0.207 -2.891
H 2.048 -1.037 -2.709

17
CCc1nncn1C(=O)O conformer 3, 0.038 eV
C 1.039 -2.251 -0.723
C 0.609 -0.796 -0.826
C -0.079 -0.339 0.415
N -0.299 -1.082 1.457
N -0.960 -0.315 2.419
C -1.115 0.867 1.922
N -0.584 0.939 0.650
C -0.616 2.102 -0.116
O -1.099 3.129 0.267
O -0.047 1.919 -1.312
H 1.547 -2.548 -1.638
H 1.713 -2.400 0.117
H 0.180 -2.901 -0.572
H 1.470 -0.152 -1.008
H -0.058 -0.650 -1.675
H -1.585 1.711 2.393
H -0.114 2.766 -1.769

17
CCc1nncn1C(=O)O conformer 4, 0.049 eV
C -2.010 0.570 0.585
C -1.006 -0.489 1.037
C -0.114 -0.936 -0.066
N -0.285 -2.043 -0.727
N 0.693 -2.124 -1.719
C 1.422 -1.062 -1.624
N 0.976 -0.250 -0.599
C 1.621 0.936 -0.252
O 2.575 1.360 -0.839
O 1.045 1.523 0.803
H -1.508 1.473 0.243
H -2.667 0.840 1.409
H -2.622 0.186 -0.229
H -1.532 -1.384 1.362
H -0.415 -0.121 1.873
H 2.272 -0.803 -2.227
H 1.556 2.324 0.970

**CCc1nnn(C(F)(F)F)n1**

1: C1-C2-C3-N4 -68°; N5-N6-C7-F8 9° | 0.000
2: C1-C2-C3-N4 -79°; N5-N6-C7-F8 -111° | 0.001
3: C1-C2-C3-N4 -1°; N5-N6-C7-F8 178° | 0.055

16
CCc1nnn(C(F)(F)F)n1 conformer 1, 0.000 eV
C -0.313 2.587 0.680
C 0.807 1.549 0.669
C 0.284 0.182 0.418
N -0.502 -0.498 1.302
N -0.794 -1.637 0.754
N -0.197 -1.618 -0.435
C -0.214 -2.725 -1.355
F -1.058 -3.632 -0.922
F 0.993 -3.257 -1.450
F -0.581 -2.306 -2.550
N 0.493 -0.511 -0.688
H 0.088 3.575 0.894
H -1.052 2.343 1.441
H -0.815 2.623 -0.285
H 1.321 1.547 1.629
H 1.540 1.778 -0.102

16
CCc1nnn(C(F)(F)F)n1 conformer 2, 0.001 eV
C 0.804 1.583 1.981
C 1.422 1.020 0.702
C 0.574 -0.047 0.112
N 0.543 -1.328 0.581
N -0.326 -1.974 -0.136
N -0.802 -1.081 -1.000
C -1.745 -1.398 -2.040
F -1.163 -1.312 -3.224
F -2.750 -0.544 -2.005
F -2.192 -2.619 -1.859
N -0.267 0.131 -0.892
H 1.449 2.347 2.410
H -0.167 2.029 1.775
H 0.669 0.794 2.718
H 2.401 0.594 0.917
H 1.551 1.805 -0.040

16
CCc1nnn(C(F)(F)F)n1 conformer 3, 0.055 eV
C -0.498 1.663 2.209
C -0.083 0.256 1.805
C -0.027 0.072 0.327
N -0.326 1.043 -0.581
N -0.165 0.518 -1.760
N 0.220 -0.731 -1.541
C 0.498 -1.631 -2.635
F 0.896 -2.784 -2.155
F 1.439 -1.120 -3.406
F -0.590 -1.806 -3.363
N 0.322 -1.064 -0.259
H -0.532 1.742 3.293
H 0.204 2.402 1.829
H -1.481 1.909 1.812
H -0.775 -0.481 2.212
H 0.899 0.013 2.213

**CCc1nnn([P@](C)[C@H](C)CC2(NC)CCCC2)c1Cl**

1: C1-C2-C3-N4 -81°; N5-N6-P7-C8 44°; N6-P7-C9-C10 -45°; P7-C9-C11-C12 -52°; C9-C11-C12-N13 59° | 0.000
2: C1-C2-C3-N4 83°; N5-N6-P7-C8 17°; N6-P7-C9-C10 -179°; P7-C9-C11-C12 -137°; C9-C11-C12-N13 -55° | 0.058
3: C1-C2-C3-N4 -69°; N5-N6-P7-C8 7°; N6-P7-C9-C10 177°; P7-C9-C11-C12 -141°; C9-C11-C12-N13 -55° | 0.071
4: C1-C2-C3-N4 91°; N5-N6-P7-C8 52°; N6-P7-C9-C10 -60°; P7-C9-C11-C12 -142°; C9-C11-C12-N13 -171° | 0.081
5: C1-C2-C3-N4 -87°; N5-N6-P7-C8 -132°; N6-P7-C9-C10 -60°; P7-C9-C11-C12 -142°; C9-C11-C12-N13 61° | 0.136

**CCc1nnn([P@](C)[C@@H](C)CC2(NC)CCCC2)c1Cl**

1: C1-C2-C3-N4 -75°; N5-N6-P7-C8 37°; N6-P7-C9-C10 166°; P7-C9-C11-C12 144°; C9-C11-C12-N13 64° | 0.000
2: C1-C2-C3-N4 -67°; N5-N6-P7-C8 69°; N6-P7-C9-C10 168°; P7-C9-C11-C12 -49°; C9-C11-C12-N13 74° | 0.055
3: C1-C2-C3-N4 93°; N5-N6-P7-C8 14°; N6-P7-C9-C10 60°; P7-C9-C11-C12 75°; C9-C11-C12-N13 -68° | 0.060
4: C1-C2-C3-N4 -85°; N5-N6-P7-C8 54°; N6-P7-C9-C10 174°; P7-C9-C11-C12 176°; C9-C11-C12-N13 -40° | 0.064
5: C1-C2-C3-N4 87°; N5-N6-P7-C8 11°; N6-P7-C9-C10 50°; P7-C9-C11-C12 131°; C9-C11-C12-N13 55° | 0.076

**CCc1nnnc(O)c1C(N)=O**

1: C1-C2-C3-N4 -85°; N6-C7-O8-H18 0°; C7-C9-C10-N11 -31°; C9-C10-N11-H19 174° | 0.000
2: C1-C2-C3-N4 -104°; N6-C7-O8-H18 0°; C7-C9-C10-N11 29°; C9-C10-N11-H19 -18° | 0.022
3: C1-C2-C3-N4 -80°; N6-C7-O8-H18 -176°; C7-C9-C10-N11 159°; C9-C10-N11-H19 -11°; hydrogen bond O8-H···O12 1.68 Å | 0.026
4: C1-C2-C3-N4 12°; N6-C7-O8-H18 0°; C7-C9-C10-N11 -30°; C9-C10-N11-H19 17° | 0.050
5: C1-C2-C3-N4 -112°; N6-C7-O8-H18 175°; C7-C9-C10-N11 -159°; C9-C10-N11-H19 7°; hydrogen bond O8-H···O12 1.67 Å | 0.075